**Calculated tautomers (gas phase, 298.15 K, machine-learned potential, ±0.5 kcal/mol)**

tautomer A: tautomer B; ΔH (A to B) (kcal/mol); ΔG (A to B) (kcal/mol); B at equilibrium (%)
Cc1cc(CO)ccn1: C=C1C=C(CO)C=CN1; 21.4; 22.0; <1
Cc1cc(Cc2ccccc2)ccn1: C=C1C=C(Cc2ccccc2)C=CN1; 21.4; 22.1; <1
Cc1ccnc(C(N)=O)c1: Cc1ccnc(C(=N)O)c1; 11.5; 12.1; <1